# Bond lengths and angles, calculated (gas phase, atoms numbered as in the SMILES, hydrogens last)

## C1Cc2nonc2N1

bond: length (Å)
- C1-C2: 1.554
- C2-C3: 1.493
- C3:N4: 1.291
- N4:O5: 1.385
- O5:N6: 1.410
- N6:C7: 1.294
- C7-N8: 1.378
- N8-C1: 1.484
- C7:C3: 1.413

angle: value (degrees)
- C2-C1-N8: 105.3
- C1-C2-C3: 100.3
- C2-C3-N4: 140.8
- C2-C3-C7: 109.5
- N4-C3-C7: 109.7
- C3-N4-O5: 104.6
- N4-O5-N6: 111.7
- O5-N6-C7: 102.9
- N6-C7-N8: 137.6
- N6-C7-C3: 111.1
- N8-C7-C3: 111.3
- C7-N8-C1: 105.8

## N#C[C@@H]1C[C@@H](C(N)=O)C(=O)O1

bond: length (Å)
- N1#C2: 1.156
- C2-C3: 1.473
- C3-C4: 1.531
- C4-C5: 1.519
- C5-C6: 1.527
- C6-N7: 1.350
- C6=O8: 1.214
- C5-C9: 1.519
- C9=O10: 1.196
- C9-O11: 1.358
- O11-C3: 1.434

angle: value (degrees)
- N1-C2-C3: 178.0
- C2-C3-C4: 111.9
- C2-C3-O11: 109.1
- C4-C3-O11: 105.8
- C3-C4-C5: 101.8
- C4-C5-C6: 113.3
- C4-C5-C9: 103.5
- C6-C5-C9: 115.1
- C5-C6-N7: 115.0
- C5-C6-O8: 120.2
- N7-C6-O8: 124.7
- C5-C9-O10: 128.6
- C5-C9-O11: 109.6
- O10-C9-O11: 121.9

## CP(C)C=C=CCN

bond: length (Å)
- C1-P2: 1.839
- P2-C3: 1.831
- P2-C4: 1.823
- C4=C5: 1.309
- C5=C6: 1.309
- C6-C7: 1.514
- C7-N8: 1.452

angle: value (degrees)
- C1-P2-C3: 99.7
- C1-P2-C4: 98.9
- C3-P2-C4: 100.3
- P2-C4-C5: 124.4
- C4-C5-C6: 177.7
- C5-C6-C7: 124.1
- C6-C7-N8: 116.7

## CCNC(=S)Nc1ccncc1

bond: length (Å)
- C1-C2: 1.519
- C2-N3: 1.454
- N3-C4: 1.343
- C4=S5: 1.663
- C4-N6: 1.376
- N6-C7: 1.396
- C7:C8: 1.396
- C8:C9: 1.385
- C9:N10: 1.337
- N10:C11: 1.333
- C11:C12: 1.390
- C12:C7: 1.396

angle: value (degrees)
- C1-C2-N3: 112.6
- C2-N3-C4: 123.2
- N3-C4-S5: 124.6
- N3-C4-N6: 116.3
- S5-C4-N6: 119.1
- C4-N6-C7: 130.3
- N6-C7-C8: 118.6
- N6-C7-C12: 123.8
- C8-C7-C12: 117.5
- C7-C8-C9: 119.1
- C8-C9-N10: 124.2
- C9-N10-C11: 116.1
- N10-C11-C12: 124.7
- C11-C12-C7: 118.5

## Nc1ccc(COC(=O)/C=C/Cl)cc1

bond: length (Å)
- N1-C2: 1.394
- C2:C3: 1.397
- C3:C4: 1.387
- C4:C5: 1.394
- C5-C6: 1.495
- C6-O7: 1.451
- O7-C8: 1.340
- C8=O9: 1.208
- C8-C10: 1.479
- C10=C11: 1.330
- C11-Cl12: 1.714
- C5:C13: 1.394
- C13:C14: 1.386
- C14:C2: 1.397

angle: value (degrees)
- N1-C2-C3: 120.6
- N1-C2-C14: 120.5
- C3-C2-C14: 118.8
- C2-C3-C4: 120.5
- C3-C4-C5: 120.9
- C4-C5-C6: 121.3
- C4-C5-C13: 118.4
- C6-C5-C13: 120.4
- C5-C6-O7: 111.7
- C6-O7-C8: 115.6
- O7-C8-O9: 124.6
- O7-C8-C10: 110.3
- O9-C8-C10: 125.1
- C8-C10-C11: 118.7

## C[C@@H]1C[C@@](N)(C(=O)O)NC[C@@H]1[C@@H](CF)Oc1cccc(F)c1

bond: length (Å)
- C1-C2: 1.530
- C2-C3: 1.533
- C3-C4: 1.539
- C4-N5: 1.462
- C4-C6: 1.543
- C6=O7: 1.202
- C6-O8: 1.329
- C4-N9: 1.452
- N9-C10: 1.457
- C10-C11: 1.531
- C11-C12: 1.521
- C12-C13: 1.524
- C13-F14: 1.388
- C12-O15: 1.424
- O15-C16: 1.363
- C16:C17: 1.396
- C17:C18: 1.384
- C18:C19: 1.394
- C19:C20: 1.378
- C20-F21: 1.343
- C20:C22: 1.388
- C11-C2: 1.537
- C22:C16: 1.392

angle: value (degrees)
- C1-C2-C3: 114.3
- C1-C2-C11: 113.2
- C3-C2-C11: 108.8
- C2-C3-C4: 114.9
- C3-C4-N5: 110.7
- C3-C4-C6: 106.4
- C3-C4-N9: 113.7
- N5-C4-C6: 108.1
- N5-C4-N9: 111.6
- C6-C4-N9: 106.0
- C4-C6-O7: 122.2
- C4-C6-O8: 114.3
- O7-C6-O8: 123.4
- C4-N9-C10: 114.6